# Proton affinities, computed (gas phase, 298.15 K, ±0.5 kcal/mol)

## COCOC(=O)NCS

| ion formed | atom | proton affinity (kcal/mol) |
| --- | --- | --- |
| COCOC(=[OH+])NCS | O | 208.7 |
| COCOC(=O)NC[SH2+] | S | 186.6 |
| COC[OH+]C(=O)NCS | O | 181.8 |

## CSCNC(=O)OCN

| ion formed | atom | proton affinity (kcal/mol) |
| --- | --- | --- |
| CSCNC(=O)OC[NH3+] | N | 216.7 |
| CSCNC(=[OH+])OCN | O | 213.8 |
| C[SH+]CNC(=O)OCN | S | 205.4 |

## CSCNC(=O)OCS

| ion formed | atom | proton affinity (kcal/mol) |
| --- | --- | --- |
| CSCNC(=[OH+])OCS | O | 204.0 |
| C[SH+]CNC(=O)OCS | S | 197.2 |
| CSCNC(=O)OC[SH2+] | S | 180.4 |

## CSCOC(=O)NCF

| ion formed | atom | proton affinity (kcal/mol) |
| --- | --- | --- |
| CSCOC(=[OH+])NCF | O | 204.9 |
| C[SH+]COC(=O)NCF | S | 200.3 |
| CSC[OH+]C(=O)NCF | O | 178.1 |